## Bond strengths, calculated (isolated molecules, 298.15 K, machine-learned potential, ±2 kJ/mol)

### NC(=O)c1cccc(N)c1

bond,radicals formed,bond dissociation enthalpy (kJ/mol)
C-N,amino radical ([NH2]) + Nc1cccc([C]=O)c1,410.4
C-C,N[C]=O + Nc1c[c]ccc1,421.9
C-N,NC(=O)c1c[c]ccc1 + amino radical ([NH2]),438.8
N-H,[NH]C(=O)c1cccc(N)c1 + hydrogen atom ([H]),462.5
C-H,NC(=O)c1[c]ccc(N)c1 + hydrogen atom ([H]),468.4
C-H,NC(=O)c1c[c]cc(N)c1 + hydrogen atom ([H]),471.4
C-H,NC(=O)c1cc[c]c(N)c1 + hydrogen atom ([H]),474.4
N-H,[NH]c1cccc(C(N)=O)c1 + hydrogen atom ([H]),383.4
C-H,NC(=O)c1[c]c(N)ccc1 + hydrogen atom ([H]),469.6

### CC(C)CC(C)(C)c1ccccc1

bond,radicals formed,bond dissociation enthalpy (kJ/mol)
C-C,methyl radical ([CH3]) + C[CH]CC(C)(C)c1ccccc1,360.4
C-C,isopropyl radical (C[CH]C) + [CH2]C(C)(C)c1ccccc1,361.0
C-C,[CH2]C(C)C + C[C](C)c1ccccc1,308.0
C-C,C[C](CC(C)C)c1ccccc1 + methyl radical ([CH3]),307.8
C-C,C[C](C)CC(C)C + phenyl radical ([c]1ccccc1),404.3
C-H,[CH2]C(C)CC(C)(C)c1ccccc1 + hydrogen atom ([H]),423.9
C-H,C[C](C)CC(C)(C)c1ccccc1 + hydrogen atom ([H]),397.0
C-H,CC(C)[CH]C(C)(C)c1ccccc1 + hydrogen atom ([H]),408.0
C-H,[CH2]C(C)(CC(C)C)c1ccccc1 + hydrogen atom ([H]),425.8
C-H,CC(C)CC(C)(C)c1[c]cccc1 + hydrogen atom ([H]),464.7
C-H,CC(C)CC(C)(C)c1c[c]ccc1 + hydrogen atom ([H]),469.6
C-H,CC(C)CC(C)(C)c1cc[c]cc1 + hydrogen atom ([H]),472.6

### N#Cc1ccnc(-c2ccccc2)n1

bond,radicals formed,bond dissociation enthalpy (kJ/mol)
C-C,[C]#N + [c]1ccnc(-c2ccccc2)n1,515.4
C-C,N#Cc1ccn[c]n1 + phenyl radical ([c]1ccccc1),498.1
C-H,N#Cc1[c]cnc(-c2ccccc2)n1 + hydrogen atom ([H]),486.7
C-H,N#Cc1c[c]nc(-c2ccccc2)n1 + hydrogen atom ([H]),447.0
C-H,N#Cc1ccnc(-c2[c]cccc2)n1 + hydrogen atom ([H]),476.8
C-H,N#Cc1ccnc(-c2c[c]ccc2)n1 + hydrogen atom ([H]),472.4
C-H,N#Cc1ccnc(-c2cc[c]cc2)n1 + hydrogen atom ([H]),472.3